**Geometry (calculated, isolated molecules, Å, at the energy minimum)**

**O=C(CNO)N[C@@H](B(O)O)c1nnno1, C4H8BN5O5**

23
O=C(CNO)N[C@@H](B(O)O)c1nnno1
N -1.190 -3.145 0.541
N 0.959 4.360 0.367
H 1.836 2.268 -2.001
N -0.436 0.091 0.387
H 0.176 -1.250 -1.634
O 1.632 1.443 -2.460
O 0.604 -0.622 -2.228
C -1.431 -1.931 1.311
C -0.243 -0.995 1.183
N 1.363 3.218 -0.283
O 0.828 -1.263 1.696
H -0.295 -3.516 0.851
O -0.915 -2.714 -0.811
N 0.066 4.132 1.203
H -1.472 -3.289 -1.339
O -0.194 2.722 1.162
H -1.530 -2.229 2.353
H -1.294 0.127 -0.136
H -2.362 -1.481 0.972
B 0.990 0.551 -1.683
C 0.703 0.831 -0.113
H 1.569 0.419 0.420
C 0.638 2.274 0.242

Rotational constants (GHz): 1.041, 0.376, 0.300

**O=C(CNS(=O)(=O)[C@@H]1CN1C#Cc1ccccc1)c1ccoc1, C16H14N2O4S**

37
O=C(CNS(=O)(=O)[C@@H]1CN1C#Cc1ccccc1)c1ccoc1
H -5.741 1.100 -1.178
C -2.766 -1.358 -1.336
H 4.175 1.300 -0.165
C -1.545 -0.032 0.321
C -0.538 0.135 0.967
C 0.879 -0.881 -2.788
H 0.113 -0.731 3.389
H -0.037 1.735 3.040
O 1.875 3.337 1.722
H -1.925 -2.038 -1.376
C -3.792 0.631 -0.428
C 0.834 1.206 2.674
H 1.435 1.064 -2.014
H 1.911 -0.722 2.975
H 0.248 -0.764 -3.648
O 3.373 -1.193 1.012
C 1.923 -2.106 -1.318
C -4.910 0.411 -1.222
C 0.941 -0.253 2.886
C 2.179 -0.811 -0.981
N 0.678 0.295 1.546
N 3.405 1.417 1.774
S 2.264 2.253 2.562
H 3.846 0.696 2.330
C -3.888 -1.574 -2.123
C -2.709 -0.253 -0.479
O 1.138 -2.168 -2.410
C 3.245 1.084 0.369
C 2.945 -0.395 0.197
H -3.747 1.485 0.232
C -4.962 -0.691 -2.070
H -3.925 -2.432 -2.779
H 2.223 -3.039 -0.878
H -5.835 -0.861 -2.684
C 1.489 -0.009 -1.955
O 2.735 2.450 3.890
H 2.467 1.711 -0.055

Rotational constants (GHz): 0.380, 0.156, 0.123

**O=C(CNS(=O)(=O)c1nnccc1O)c1nccs1, C9H8N4O4S2**

27
O=C(CNS(=O)(=O)c1nnccc1O)c1nccs1
H -2.168 0.031 -0.185
O 2.207 0.520 -3.544
C -1.031 0.252 2.255
C -1.837 1.051 -0.021
C -0.902 -0.946 4.323
H 1.392 0.981 -3.819
N -2.090 -0.503 2.396
H -0.668 2.390 -1.096
C 1.966 -0.110 -2.398
S -0.741 0.612 -2.394
N -1.301 1.613 -1.252
S 0.110 0.177 3.538
C 2.992 -0.785 -1.753
O 0.161 1.852 1.014
H -2.818 -1.860 3.845
O -1.720 -0.391 -2.613
H 3.466 -1.944 -0.009
C 0.721 -0.165 -1.748
C 2.701 -1.410 -0.554
N 1.496 -1.409 0.031
N 0.514 -0.782 -0.590
H 3.982 -0.805 -2.181
C -0.797 1.110 1.082
O -0.277 1.452 -3.466
H -2.704 1.633 0.296
C -2.022 -1.186 3.574
H -0.635 -1.377 5.272

Rotational constants (GHz): 0.594, 0.231, 0.192

**O=C(CNc1ccc2nccnc2c1)Oc1cccc2ncsc12, C17H12N4O2S**

36
O=C(CNc1ccc2nccnc2c1)Oc1cccc2ncsc12
H 2.364 1.527 4.248
H 0.319 -2.179 -4.344
H -0.214 -1.410 1.178
H 3.412 -1.274 0.782
C 1.855 -2.261 -0.122
C 0.409 0.907 3.600
C -0.307 0.062 2.719
H 3.560 0.016 2.696
H -0.765 -0.814 -6.113
N 2.506 -1.653 1.005
N -2.250 2.170 -2.953
C -0.829 -0.496 -5.083
C 0.385 -0.793 1.832
H 2.564 -2.911 -0.634
C -2.255 0.885 3.539
H -2.066 2.380 5.099
H -3.338 0.902 3.539
C -0.969 0.272 -2.423
N -1.668 0.064 2.698
O 0.270 -1.713 -1.793
C -1.537 1.723 4.422
C 2.478 0.043 2.714
C -0.211 -1.272 -4.091
C -1.588 1.047 -3.420
C 1.761 -0.809 1.824
C 1.826 0.876 3.573
H 1.025 -2.885 0.201
C -1.516 0.659 -4.762
N -0.223 1.744 4.460
C 1.363 -1.241 -1.137
S -1.239 0.979 -0.875
H -1.999 1.262 -5.516
C -0.282 -0.888 -2.771
C -2.141 2.236 -1.667
H -2.576 3.028 -1.077
O 1.875 -0.181 -1.346

Rotational constants (GHz): 0.398, 0.162, 0.125

**O=C(CNc1ncns1)Nc1ccon1, C7H7N5O2S**

22
O=C(CNc1ncns1)Nc1ccon1
C 0.748 -0.519 2.312
O 1.921 0.514 -1.713
H -2.210 2.393 -3.958
N -0.963 -0.659 4.057
C -0.929 0.559 -1.626
H 1.593 -1.903 0.270
C 1.988 -0.889 0.234
N -0.277 -1.245 1.916
H -2.108 -1.834 2.801
C -0.636 1.366 -2.761
C 1.293 -0.094 -0.868
N -0.068 -0.140 -0.796
H -0.483 -0.655 -0.024
N -2.214 0.494 -1.373
C -1.188 -1.286 2.935
N 1.841 -0.301 1.552
O -2.818 1.271 -2.354
C -1.866 1.769 -3.153
H 0.324 1.586 -3.183
H 3.044 -0.919 -0.016
H 2.484 0.417 1.830
S 0.525 0.073 3.921

Rotational constants (GHz): 0.980, 0.311, 0.254

**O=C(CNc1nnno1)Oc1ccc2nccnc2c1, C11H8N6O3**

28
O=C(CNc1nnno1)Oc1ccc2nccnc2c1
H -2.908 -5.862 1.357
C -2.087 -2.813 0.591
C 0.553 1.334 -0.058
N -2.850 -3.835 1.068
N 3.292 5.987 -1.434
H -0.647 -6.273 0.380
N 3.343 6.434 -0.279
C -0.806 -3.047 0.038
O 0.178 0.350 -0.897
O 2.704 5.427 0.577
H 2.173 1.915 -1.311
H 0.938 -2.138 -0.861
H 0.688 2.807 -1.590
C 2.363 4.493 -0.287
N -0.283 -4.302 -0.040
N 2.687 4.765 -1.532
C -1.843 -0.448 0.183
C 1.326 2.384 -0.811
C -2.592 -1.493 0.652
C -0.040 -1.958 -0.440
O 0.312 1.374 1.116
H -2.212 0.566 0.224
C -0.565 -0.703 -0.355
H 1.459 3.289 1.090
C -2.323 -5.032 0.983
H -3.574 -1.342 1.076
C -1.039 -5.265 0.428
N 1.752 3.384 0.132

Rotational constants (GHz): 1.725, 0.105, 0.102